# Geometry and vibrations (calculated, isolated molecules, Å, at the energy minimum)

## C=C[C@@H](CO)[C@H]1Cc2ncnc(C)c2S[C@@H]1OCC, C14H20N2O2S

Vibrational wavenumbers, cm⁻¹: 20, 38, 46, 52, 79, 85, 91, 113, 140, 152, 201, 211, 229, 234, 254, 266, 286, 301, 308, 330, 400, 412, 422, 442, 452, 474, 497, 504, 530, 563, 577, 615, 657, 714, 746, 797, 803, 853, 864, 885, 888, 949, 955, 976, 983, 1004, 1013, 1030, 1052, 1062, 1066, 1091, 1095, 1102, 1108, 1135, 1140, 1159, 1184, 1206, 1224, 1242, 1257, 1261, 1296, 1307, 1315, 1322, 1331, 1347, 1351, 1370, 1377, 1389, 1397, 1404, 1421, 1425, 1437, 1465, 1469, 1473, 1488, 1493, 1499, 1505, 1513, 1519, 1584, 1605, 1687, 3003, 3020, 3022, 3026, 3039, 3042, 3044, 3045, 3105, 3109, 3122, 3127, 3131, 3131, 3134, 3143, 3160, 3189, 3236, 3799
Zero-point energy: 204.8 kcal/mol
Entropy at 298.15 K (vibrations below 60 cm^-1 counted as 60): 601.2 J/(mol K)
Rotational constants (GHz): 0.496, 0.254, 0.183

39
C=C[C@@H](CO)[C@H]1Cc2ncnc(C)c2S[C@@H]1OCC
C 1.880 -3.444 -2.134
C 1.908 -2.385 -1.324
C 0.835 -2.034 -0.338
C 1.325 -2.427 1.060
O 1.542 -3.819 1.173
C 0.473 -0.542 -0.415
C 0.091 -0.139 -1.844
C -0.132 1.333 -1.926
N 0.587 2.063 -2.782
C 0.334 3.372 -2.776
N -0.539 4.025 -2.012
C -1.248 3.299 -1.140
C -2.233 4.019 -0.276
C -1.064 1.917 -1.070
S -1.973 0.865 0.000
C -0.596 -0.179 0.634
O 0.088 0.416 1.703
C -0.672 0.623 2.891
C -0.951 -0.655 3.657
H 2.705 -3.667 -2.796
H 1.022 -4.103 -2.163
H 2.784 -1.741 -1.321
H -0.058 -2.630 -0.559
H 0.582 -2.180 1.814
H 2.233 -1.861 1.295
H 2.092 -4.087 0.432
H 1.355 0.041 -0.131
H -0.827 -0.662 -2.130
H 0.877 -0.416 -2.542
H 0.904 3.973 -3.472
H -2.077 5.089 -0.371
H -2.126 3.712 0.763
H -3.254 3.782 -0.579
H -1.130 -1.077 0.960
H -1.600 1.142 2.641
H -0.062 1.296 3.490
H -0.022 -1.166 3.906
H -1.586 -1.341 3.098
H -1.469 -0.413 4.584

## C=C[C@@H](CO)[C@H]1Cc2ncnc(C)c2S[C@H]1OCC, C14H20N2O2S

Vibrational wavenumbers, cm⁻¹: 26, 32, 45, 60, 75, 82, 112, 131, 142, 144, 156, 214, 224, 235, 244, 256, 267, 280, 296, 314, 356, 396, 423, 436, 453, 461, 513, 525, 544, 548, 582, 637, 653, 720, 762, 783, 828, 848, 861, 894, 930, 949, 952, 969, 984, 989, 1027, 1029, 1058, 1060, 1073, 1080, 1094, 1112, 1128, 1145, 1156, 1177, 1190, 1196, 1219, 1243, 1256, 1281, 1300, 1304, 1309, 1318, 1328, 1346, 1350, 1377, 1381, 1387, 1399, 1408, 1422, 1440, 1444, 1464, 1472, 1473, 1486, 1489, 1494, 1509, 1518, 1533, 1580, 1600, 1687, 2981, 2996, 3018, 3029, 3036, 3045, 3051, 3052, 3061, 3098, 3106, 3111, 3123, 3133, 3137, 3145, 3160, 3190, 3237, 3794
Zero-point energy: 204.7 kcal/mol
Entropy at 298.15 K (vibrations below 60 cm^-1 counted as 60): 604.1 J/(mol K)
Rotational constants (GHz): 0.492, 0.235, 0.187

39
C=C[C@@H](CO)[C@H]1Cc2ncnc(C)c2S[C@H]1OCC
C 2.010 2.958 2.436
C 0.830 2.408 2.149
C 0.596 0.940 1.943
C -0.105 0.379 3.183
O 0.650 0.580 4.360
C -0.209 0.712 0.651
C 0.626 1.135 -0.553
C -0.056 0.998 -1.879
N 0.420 1.774 -2.863
C -0.162 1.666 -4.050
N -1.186 0.875 -4.373
C -1.667 0.097 -3.403
C -2.820 -0.793 -3.737
C -1.111 0.119 -2.114
S -1.813 -0.939 -0.896
C -0.649 -0.738 0.495
O 0.500 -1.525 0.396
C 0.263 -2.919 0.542
C 1.596 -3.623 0.500
H 2.907 2.355 2.495
H 2.109 4.020 2.604
H -0.052 3.042 2.095
H 1.559 0.432 1.852
H -0.224 -0.699 3.098
H -1.103 0.827 3.275
H 0.950 1.494 4.361
H -1.120 1.318 0.696
H 1.537 0.530 -0.573
H 0.941 2.172 -0.452
H 0.230 2.292 -4.840
H -2.561 -1.839 -3.563
H -3.093 -0.653 -4.777
H -3.678 -0.566 -3.101
H -1.263 -1.062 1.343
H -0.390 -3.263 -0.265
H -0.248 -3.099 1.494
H 1.453 -4.697 0.602
H 2.097 -3.428 -0.445
H 2.236 -3.279 1.311